Reaction enthalpies from bond strengths, computed (isolated molecules, 298.15 K, bond dissociation enthalpies in kcal/mol, ±0.5 kcal/mol)

CCc1cscc1CC + O → CCc1cscc1O + CC: ΔH 10.6 kcal/mol
  broken: C-C in CCc1cscc1CC 104.4, O-H in O 118.6
  formed: C-O in CCc1cscc1O 111.4, C-H in CC 101.0

CC(C)(O)CC(F)(F)F + OO → CO + CC(O)(O)CC(F)(F)F: ΔH -54.5 kcal/mol
  broken: C-C in CC(C)(O)CC(F)(F)F 85.4, O-O in OO 50.1
  formed: C-O in CO 91.8, C-O in CC(O)(O)CC(F)(F)F 98.2

C=Cc1ccc2cc(C)oc2c1 + OO → C=C(O)c1ccc2cc(C)oc2c1 + O: ΔH -68.5 kcal/mol
  broken: C-H in C=Cc1ccc2cc(C)oc2c1 102.8, O-O in OO 50.1
  formed: C-O in C=C(O)c1ccc2cc(C)oc2c1 102.8, H-O in O 118.6

C=CCC(=O)C=CCCO + Br → O=C(Br)C=CCCO + C=CC: ΔH -0.4 kcal/mol
  broken: C-C in C=CCC(=O)C=CCCO 68.6, Br-H in Br 87.2
  formed: C-Br in O=C(Br)C=CCCO 68.8, C-H in C=CC 87.4